Computed positions (Å), relaxed molecules. Atoms in the order of the SMILES, hydrogens last

## O=C[C@@H]1C=CCC[C@H]1CCl

21
O=C[C@@H]1C=CCC[C@H]1CCl
O -1.514 2.146 -1.346
C -1.795 1.491 -0.372
C -1.018 0.289 0.119
C -0.638 0.543 1.556
C 0.576 0.297 2.050
C 1.680 -0.319 1.241
C 1.139 -0.972 -0.023
C 0.186 -0.035 -0.757
C -0.211 -0.565 -2.124
Cl -1.107 -2.118 -2.026
H -2.671 1.759 0.247
H -1.730 -0.548 0.095
H -1.401 0.967 2.198
H 0.782 0.542 3.085
H 2.210 -1.053 1.849
H 2.415 0.451 0.986
H 1.960 -1.254 -0.686
H 0.607 -1.889 0.237
H 0.708 0.906 -0.958
H -0.855 0.130 -2.650
H 0.672 -0.768 -2.725

Bonds of each atom but hydrogen, with their lengths:
O1: C2 1.207
C2: O1 1.207, C3 1.513, H11 1.106
C3: C2 1.513, C4 1.508, C8 1.524, H12 1.099
C4: C3 1.508, C5 1.334, H13 1.084
C5: C4 1.334, C6 1.501, H14 1.083
C6: C5 1.501, C7 1.522, H15 1.091, H16 1.095
C7: C6 1.522, C8 1.525, H17 1.092, H18 1.092
C8: C3 1.524, C7 1.525, C9 1.519, H19 1.095
C9: C8 1.519, Cl10 1.796, H20 1.084, H21 1.087
Cl10: C9 1.796

Double bonds: O1=C2, C4=C5

Angles: O1–C2–C3 125°, C2–C3–C4 108°, C2–C3–C8 113°, C4–C3–C8 113°, C3–C4–C5 123°, C4–C5–C6 123°, C5–C6–C7 111°, C6–C7–C8 111°, C3–C8–C7 110°, C3–C8–C9 113°, C7–C8–C9 112°, C8–C9–Cl10 113°

## COC(CC(F)F)(OC)c1ccc(N)cc1

31
COC(CC(F)F)(OC)c1ccc(N)cc1
C -2.402 1.344 0.480
O -1.589 1.339 -0.684
C -0.233 1.024 -0.441
C 0.403 1.105 -1.831
C 1.866 0.750 -1.867
F 2.626 1.745 -1.333
F 2.260 0.617 -3.164
O 0.339 1.908 0.485
C 0.308 3.280 0.120
C -0.085 -0.370 0.144
C 0.758 -0.641 1.218
C 0.894 -1.936 1.704
C 0.187 -2.991 1.128
N 0.365 -4.300 1.576
C -0.658 -2.720 0.048
C -0.789 -1.426 -0.433
H -3.398 1.627 0.150
H -2.436 0.357 0.943
H -2.039 2.065 1.211
H -0.121 0.398 -2.471
H 0.268 2.099 -2.255
H 2.111 -0.173 -1.344
H 1.058 3.506 -0.636
H -0.679 3.569 -0.242
H 0.539 3.834 1.025
H 1.305 0.167 1.677
H 1.555 -2.131 2.539
H 0.675 -4.374 2.530
H -0.411 -4.913 1.392
H -1.215 -3.527 -0.412
H -1.462 -1.231 -1.257

Bonds of each atom but hydrogen, with their lengths:
C1: O2 1.420, H17 1.087, H18 1.091, H19 1.089
O2: C1 1.420, C3 1.413
C3: O2 1.413, C4 1.531, O8 1.402, C10 1.519
C4: C3 1.531, C5 1.506, H20 1.088, H21 1.089
C5: C4 1.506, F6 1.361, F7 1.362, H22 1.089
F6: C5 1.361
F7: C5 1.362
O8: C3 1.402, C9 1.420
C9: O8 1.420, H23 1.089, H24 1.090, H25 1.086
C10: C3 1.519, C11 1.392, C16 1.394
C11: C10 1.392, C12 1.390, H26 1.078
C12: C11 1.390, C13 1.395, H27 1.083
C13: C12 1.395, N14 1.395, C15 1.398
N14: C13 1.395, H28 1.006, H29 1.006
C15: C13 1.398, C16 1.387, H30 1.083
C16: C10 1.394, C15 1.387, H31 1.082

Aromatic bonds: C10:C11, C10:C16, C11:C12, C12:C13, C13:C15, C15:C16

Angles: C1–O2–C3 114°, O2–C3–C4 103°, O2–C3–O8 111°, O2–C3–C10 111°, C4–C3–O8 113°, C4–C3–C10 111°, O8–C3–C10 107°, C3–C4–C5 114°, C4–C5–F6 111°, C4–C5–F7 109°, F6–C5–F7 106°, C3–O8–C9 115°, C3–C10–C11 122°, C3–C10–C16 119°, C11–C10–C16 119°, C10–C11–C12 121°, C11–C12–C13 121°, C12–C13–N14 121°, C12–C13–C15 119°, N14–C13–C15 120°, C13–C15–C16 120°, C10–C16–C15 121°